**Computed reaction energies (isolated molecules, 298.15 K, ±0.9 kcal/mol)**

reaction: heat of reaction (kcal/mol); Gibbs energy of reaction (kcal/mol)
- COC(=O)c1cccc2cc(N(C)C)[nH]c12 + chlorine, ClCl ⇌ CN(C)c1cc2cccc(C(=O)OCCl)c2[nH]1 + hydrogen chloride, Cl: -28.3; -27.4
- COC(=O)c1cccc2cc(NC(C)=O)[nH]c12 + chlorine, ClCl ⇌ CC(=O)Nc1cc2cccc(C(=O)OCCl)c2[nH]1 + hydrogen chloride, Cl: -27.8; -26.8
- COC(=O)c1cccc2cc(SC)[nH]c12 + water, O ⇌ methanol, CO + CSc1cc2cccc(C(=O)O)c2[nH]1: 4.9; 3.7
- COC(=O)c1cccc2cc([N+](=O)[O-])[nH]c12 + nitric acid, O[N+](=O)[O-] ⇌ COC(=O)c1ccc([N+](=O)[O-])c2cc([N+](=O)[O-])[nH]c12 + water, O: -27.9; -26.4
- COC(=O)c1cccc2cc[nH]c12 + nitric acid, O[N+](=O)[O-] ⇌ COC(=O)c1cc([N+](=O)[O-])cc2cc[nH]c12 + water, O: -31.5; -30.1
- COc1cc2cccc(C(=O)O)c2[nH]1 ⇌ COc1cc2ccccc2[nH]1 + carbon dioxide, O=C=O: 1.0; -10.2